## Calculated bond dissociation enthalpies (isolated molecules, 298.15 K, some bonds left out, ±0.4 kcal/mol)

### C[Si](C)(C)C[SiH3]

bond: radicals formed; bond dissociation enthalpy (kcal/mol)
- C-Si: [CH2][Si](C)(C)C + [SiH3]; 88.6
- Si-H: C[Si](C)(C)C[SiH2] + [H] (hydrogen atom); 91.7
- C-Si: [CH3] (methyl radical) + C[Si](C)C[SiH3]; 92.6
- C-Si: C[Si](C)C + [CH2][SiH3]; 92.9
- C-H: [CH2][Si](C)(C)C[SiH3] + [H] (hydrogen atom); 101.4

### C[Si](C)(C)[SiH2]C[SiH3]

- Si-Si: C[Si](C)C + [SiH2]C[SiH3]; 78.8
- C-Si: C[Si](C)(C)[SiH2] + [CH2][SiH3]; 84.3
- C-Si: [CH2][SiH2][Si](C)(C)C + [SiH3]; 87.2
- C-Si: [CH3] (methyl radical) + C[Si](C)[SiH2]C[SiH3]; 88.3
- Si-H: C[Si](C)(C)[SiH]C[SiH3] + [H] (hydrogen atom); 88.4
- Si-H: C[Si](C)(C)[SiH2]C[SiH2] + [H] (hydrogen atom); 91.6
- C-H: [CH2][Si](C)(C)[SiH2]C[SiH3] + [H] (hydrogen atom); 100.2